Bonds broken and formed, computed (gas phase, 298.15 K, bond dissociation enthalpies in kJ/mol, from a machine-learned potential, ±2 kJ/mol)

CCc1cc(O)ncn1 + hydrogen sulfide (S) -> CCS + Oc1ccncn1; broken C-C in CCc1cc(O)ncn1 421, S-H in hydrogen sulfide (S) 380; formed C-S in CCS 311, C-H in Oc1ccncn1 452; ΔH 801 - 763 = 38 kJ/mol